**Enthalpies of isomers of C10H19NOS (calculated, isolated molecules, 298.15 K, from a machine-learned potential, ±0.2 kcal/mol)**

{"isomer": "C[C@]12CCC[C@H](SCO)[C@@H]1NCC2", "delta_h_relative_to_the_lowest_isomer_listed_kcal_per_mol": 6.2}
{"isomer": "C[C@]12CCC[C@H](SCO)[C@H]1NCC2", "delta_h_relative_to_the_lowest_isomer_listed_kcal_per_mol": 2.0}
{"isomer": "C[C@]12CCC[C@@H](SCO)[C@@H]1NCC2", "delta_h_relative_to_the_lowest_isomer_listed_kcal_per_mol": 1.9}
{"isomer": "C[C@]12CCC[C@@H](SCO)[C@H]1NCC2", "delta_h_relative_to_the_lowest_isomer_listed_kcal_per_mol": 0.0}